## Electron affinities of radicals (calculated, isolated molecules, 298.15 K, from a machine-learned potential, ±0.5 kcal/mol)

radical           anion              electron affinity (kcal/mol)
O=C([CH]Br)NCBr   O=C([CH-]Br)NCBr   55.3
[O]CCSc1ncns1     [O-]CCSc1ncns1     57.6
[O]P(=O)(O)C=CCO  O=P([O-])(O)C=CCO  106.1
COC[C]1CNC1=O     COC[C-]1CNC1=O     44.9
COCC1C[N]C1=O     COCC1C[N-]C1=O     65.3